Calculated positions (Å), molecules relaxed and distorted. Atoms in the order of the SMILES, hydrogens last

OC[C@H]1C[C@H]1/C=C/Cc1ccccc1

9.013 eV higher:
| atom | x (Å) | y (Å) | z (Å) |
| --- | --- | --- | --- |
| O1 | -3.334 | 1.844 | -2.088 |
| C2 | -3.413 | 0.437 | -2.193 |
| C3 | -3.679 | -0.411 | -1.034 |
| C4 | -3.011 | -1.758 | -0.835 |
| C5 | -2.378 | -0.807 | -0.255 |
| C6 | -1.126 | -0.169 | -0.628 |
| C7 | -0.217 | 0.612 | 0.256 |
| C8 | 0.910 | 1.266 | -0.165 |
| C9 | 2.201 | 0.663 | 0.698 |
| C10 | 3.095 | 1.332 | 1.601 |
| C11 | 4.052 | 0.737 | 2.326 |
| C12 | 4.227 | -0.633 | 2.114 |
| C13 | 3.483 | -1.498 | 1.434 |
| C14 | 2.518 | -0.832 | 0.655 |
| H15 | -2.562 | 1.910 | -1.374 |
| H16 | -2.632 | 0.012 | -2.919 |
| H17 | -4.368 | 0.471 | -2.843 |
| H18 | -4.595 | -0.251 | -0.531 |
| H19 | -3.422 | -2.420 | -0.500 |
| H20 | -2.413 | -2.044 | -1.942 |
| H21 | -2.448 | -0.787 | 0.891 |
| H22 | -0.693 | -0.033 | -1.669 |
| H23 | -0.595 | 0.712 | 1.271 |
| H24 | 1.209 | 1.040 | -1.112 |
| H25 | 1.041 | 2.113 | 0.104 |
| H26 | 2.728 | 2.263 | 1.715 |
| H27 | 4.576 | 1.206 | 2.920 |
| H28 | 5.184 | -1.233 | 2.832 |
| H29 | 3.725 | -2.476 | 1.243 |
| H30 | 2.010 | -1.515 | -0.016 |

Relaxed:
| atom | x (Å) | y (Å) | z (Å) |
| --- | --- | --- | --- |
| O1 | -3.338 | 1.851 | -1.955 |
| C2 | -3.461 | 0.476 | -2.284 |
| C3 | -3.596 | -0.388 | -1.064 |
| C4 | -2.974 | -1.750 | -1.027 |
| C5 | -2.376 | -0.640 | -0.198 |
| C6 | -1.068 | -0.064 | -0.563 |
| C7 | -0.259 | 0.560 | 0.297 |
| C8 | 1.075 | 1.141 | -0.064 |
| C9 | 2.203 | 0.517 | 0.725 |
| C10 | 2.999 | 1.287 | 1.570 |
| C11 | 4.035 | 0.707 | 2.297 |
| C12 | 4.286 | -0.654 | 2.184 |
| C13 | 3.496 | -1.433 | 1.344 |
| C14 | 2.460 | -0.850 | 0.624 |
| H15 | -2.602 | 1.928 | -1.341 |
| H16 | -2.611 | 0.145 | -2.887 |
| H17 | -4.351 | 0.397 | -2.906 |
| H18 | -4.522 | -0.259 | -0.518 |
| H19 | -3.496 | -2.544 | -0.515 |
| H20 | -2.412 | -2.060 | -1.897 |
| H21 | -2.567 | -0.679 | 0.866 |
| H22 | -0.753 | -0.158 | -1.600 |
| H23 | -0.556 | 0.643 | 1.339 |
| H24 | 1.249 | 1.001 | -1.133 |
| H25 | 1.074 | 2.217 | 0.123 |
| H26 | 2.808 | 2.349 | 1.658 |
| H27 | 4.642 | 1.319 | 2.949 |
| H28 | 5.091 | -1.107 | 2.746 |
| H29 | 3.686 | -2.493 | 1.251 |
| H30 | 1.839 | -1.460 | -0.020 |

O=C1[C@H](CO)CC[C@@H]1O

9.607 eV higher:
| atom | x (Å) | y (Å) | z (Å) |
| --- | --- | --- | --- |
| O1 | 0.974 | 2.013 | -0.680 |
| C2 | 0.165 | 1.162 | -0.367 |
| C3 | 0.157 | 0.193 | 0.966 |
| C4 | 1.721 | -0.615 | 1.137 |
| O5 | 2.840 | 0.448 | 1.398 |
| C6 | -1.045 | -0.993 | 0.479 |
| C7 | -1.334 | -0.756 | -0.783 |
| C8 | -1.072 | 0.748 | -1.112 |
| O9 | -0.888 | 0.790 | -2.474 |
| H10 | 0.001 | 0.854 | 1.852 |
| H11 | 1.609 | -1.174 | 1.678 |
| H12 | 1.813 | -1.143 | 0.074 |
| H13 | 2.452 | 0.896 | 0.637 |
| H14 | -1.829 | -0.631 | 1.390 |
| H15 | -0.577 | -1.729 | 1.063 |
| H16 | -0.566 | -1.577 | -1.379 |
| H17 | -2.041 | -1.216 | -0.985 |
| H18 | -1.893 | 1.189 | -0.548 |
| H19 | -0.250 | 1.646 | -2.431 |

Relaxed:
| atom | x (Å) | y (Å) | z (Å) |
| --- | --- | --- | --- |
| O1 | 1.004 | 1.780 | -0.660 |
| C2 | 0.148 | 1.009 | -0.279 |
| C3 | 0.195 | 0.135 | 0.957 |
| C4 | 1.573 | -0.523 | 1.058 |
| O5 | 2.597 | 0.413 | 1.295 |
| C6 | -0.944 | -0.876 | 0.722 |
| C7 | -1.226 | -0.827 | -0.789 |
| C8 | -1.067 | 0.654 | -1.108 |
| O9 | -0.908 | 0.968 | -2.459 |
| H10 | 0.052 | 0.745 | 1.850 |
| H11 | 1.574 | -1.213 | 1.901 |
| H12 | 1.766 | -1.106 | 0.150 |
| H13 | 2.521 | 1.093 | 0.617 |
| H14 | -1.833 | -0.578 | 1.276 |
| H15 | -0.673 | -1.876 | 1.058 |
| H16 | -0.470 | -1.383 | -1.346 |
| H17 | -2.205 | -1.216 | -1.058 |
| H18 | -1.920 | 1.198 | -0.675 |
| H19 | -0.183 | 1.603 | -2.509 |

C=C[C@@H](C[C@@H](C=C)C1CC1)[S@@](C)=O

0.504 eV higher:
| atom | x (Å) | y (Å) | z (Å) |
| --- | --- | --- | --- |
| C1 | 2.982 | -0.631 | 1.826 |
| C2 | 2.734 | -0.438 | 0.519 |
| C3 | 1.407 | 0.026 | -0.050 |
| C4 | 0.198 | -0.471 | 0.735 |
| C5 | -1.093 | -0.419 | -0.112 |
| C6 | -1.057 | -1.351 | -1.290 |
| C7 | -1.013 | -0.926 | -2.503 |
| C8 | -2.302 | -0.765 | 0.802 |
| C9 | -3.659 | -0.228 | 0.450 |
| C10 | -2.877 | 0.304 | 1.670 |
| S11 | 1.417 | 1.858 | -0.017 |
| C12 | 2.829 | 2.094 | -1.027 |
| O13 | 0.279 | 2.325 | -0.816 |
| H14 | 3.935 | -0.931 | 2.144 |
| H15 | 2.187 | -0.473 | 2.543 |
| H16 | 3.516 | -0.628 | -0.178 |
| H17 | 1.327 | -0.256 | -1.149 |
| H18 | 0.048 | 0.111 | 1.629 |
| H19 | 0.345 | -1.505 | 1.015 |
| H20 | -1.263 | 0.591 | -0.471 |
| H21 | -1.039 | -2.384 | -1.053 |
| H22 | -1.040 | 0.140 | -2.831 |
| H23 | -0.999 | -1.632 | -3.403 |
| H24 | -2.234 | -1.724 | 1.243 |
| H25 | -3.722 | 0.393 | -0.377 |
| H26 | -4.449 | -0.867 | 0.643 |
| H27 | -3.255 | 0.032 | 2.633 |
| H28 | -2.453 | 1.300 | 1.552 |
| H29 | 2.919 | 3.163 | -1.280 |
| H30 | 2.701 | 1.568 | -1.976 |
| H31 | 3.768 | 1.801 | -0.586 |

Relaxed:
| atom | x (Å) | y (Å) | z (Å) |
| --- | --- | --- | --- |
| C1 | 2.965 | -0.634 | 1.805 |
| C2 | 2.728 | -0.452 | 0.505 |
| C3 | 1.420 | 0.013 | -0.060 |
| C4 | 0.187 | -0.473 | 0.704 |
| C5 | -1.118 | -0.416 | -0.104 |
| C6 | -1.060 | -1.341 | -1.284 |
| C7 | -1.040 | -0.936 | -2.553 |
| C8 | -2.283 | -0.765 | 0.792 |
| C9 | -3.643 | -0.233 | 0.455 |
| C10 | -2.891 | 0.317 | 1.638 |
| S11 | 1.421 | 1.850 | -0.025 |
| C12 | 2.844 | 2.102 | -1.096 |
| O13 | 0.254 | 2.327 | -0.808 |
| H14 | 3.938 | -0.950 | 2.152 |
| H15 | 2.197 | -0.483 | 2.551 |
| H16 | 3.532 | -0.614 | -0.203 |
| H17 | 1.336 | -0.256 | -1.115 |
| H18 | 0.058 | 0.111 | 1.620 |
| H19 | 0.369 | -1.505 | 1.015 |
| H20 | -1.254 | 0.602 | -0.469 |
| H21 | -1.031 | -2.404 | -1.061 |
| H22 | -1.062 | 0.119 | -2.798 |
| H23 | -1.004 | -1.642 | -3.371 |
| H24 | -2.247 | -1.757 | 1.228 |
| H25 | -3.718 | 0.391 | -0.424 |
| H26 | -4.503 | -0.859 | 0.646 |
| H27 | -3.244 | 0.061 | 2.625 |
| H28 | -2.472 | 1.308 | 1.544 |
| H29 | 2.888 | 3.173 | -1.276 |
| H30 | 2.678 | 1.574 | -2.033 |
| H31 | 3.753 | 1.767 | -0.603 |

CC#CCC(=O)/C=C/O

Relaxed:
| atom | x (Å) | y (Å) | z (Å) |
| --- | --- | --- | --- |
| C1 | -0.667 | -1.077 | 3.108 |
| C2 | -0.884 | -0.274 | 1.909 |
| C3 | -1.072 | 0.399 | 0.926 |
| C4 | -1.271 | 1.214 | -0.269 |
| C5 | -0.060 | 1.266 | -1.197 |
| O6 | 0.245 | 2.311 | -1.736 |
| C7 | 0.653 | 0.001 | -1.427 |
| C8 | 1.673 | -0.031 | -2.294 |
| O9 | 2.411 | -1.108 | -2.613 |
| H10 | 0.397 | -1.227 | 3.284 |
| H11 | -1.088 | -0.584 | 3.982 |
| H12 | -1.137 | -2.054 | 3.011 |
| H13 | -2.103 | 0.812 | -0.853 |
| H14 | -1.519 | 2.241 | -0.010 |
| H15 | 0.340 | -0.882 | -0.886 |
| H16 | 1.988 | 0.858 | -2.822 |
| H17 | 2.096 | -1.867 | -2.113 |

3.354 eV higher:
| atom | x (Å) | y (Å) | z (Å) |
| --- | --- | --- | --- |
| C1 | -0.667 | -1.077 | 3.108 |
| C2 | -0.884 | -0.274 | 1.909 |
| C3 | -1.110 | 0.534 | 0.730 |
| C4 | -1.271 | 1.214 | -0.269 |
| C5 | -0.060 | 1.266 | -1.197 |
| O6 | 0.245 | 2.311 | -1.736 |
| C7 | 0.653 | 0.001 | -1.427 |
| C8 | 1.673 | -0.031 | -2.294 |
| O9 | 2.411 | -1.108 | -2.613 |
| H10 | 0.397 | -1.227 | 3.284 |
| H11 | -1.088 | -0.584 | 3.982 |
| H12 | -1.137 | -2.054 | 3.011 |
| H13 | -2.103 | 0.812 | -0.853 |
| H14 | -1.519 | 2.241 | -0.010 |
| H15 | 0.340 | -0.882 | -0.886 |
| H16 | 1.988 | 0.858 | -2.822 |
| H17 | 2.096 | -1.867 | -2.113 |

C=C[C@H](C)OC(=O)CCl

4.091 eV higher:
| atom | x (Å) | y (Å) | z (Å) |
| --- | --- | --- | --- |
| C1 | 1.044 | -1.964 | 1.127 |
| C2 | 0.762 | -0.802 | 1.204 |
| C3 | 0.858 | 0.180 | 0.154 |
| C4 | 1.565 | 1.396 | 0.580 |
| O5 | -0.520 | 0.608 | -0.260 |
| C6 | -1.082 | -0.191 | -1.108 |
| O7 | -0.741 | -1.053 | -1.671 |
| C8 | -2.573 | 0.503 | -1.055 |
| Cl9 | -3.510 | -0.219 | -2.537 |
| H10 | 1.548 | -2.546 | 0.054 |
| H11 | 1.133 | -2.814 | 1.908 |
| H12 | 0.482 | -0.508 | 2.146 |
| H13 | 1.183 | -0.269 | -0.818 |
| H14 | 1.556 | 2.306 | -0.264 |
| H15 | 2.621 | 1.124 | 0.822 |
| H16 | 1.069 | 1.965 | 1.328 |
| H17 | -3.136 | 0.308 | -0.333 |
| H18 | -2.641 | 1.503 | -1.292 |

Relaxed:
| atom | x (Å) | y (Å) | z (Å) |
| --- | --- | --- | --- |
| C1 | 1.121 | -2.037 | 1.078 |
| C2 | 0.780 | -0.759 | 1.223 |
| C3 | 0.861 | 0.243 | 0.117 |
| C4 | 1.623 | 1.488 | 0.508 |
| O5 | -0.485 | 0.687 | -0.214 |
| C6 | -1.165 | -0.096 | -1.066 |
| O7 | -0.727 | -1.062 | -1.624 |
| C8 | -2.575 | 0.444 | -1.182 |
| Cl9 | -3.467 | -0.288 | -2.512 |
| H10 | 1.461 | -2.415 | 0.123 |
| H11 | 1.062 | -2.733 | 1.901 |
| H12 | 0.421 | -0.386 | 2.176 |
| H13 | 1.285 | -0.222 | -0.771 |
| H14 | 1.635 | 2.203 | -0.312 |
| H15 | 2.647 | 1.223 | 0.763 |
| H16 | 1.161 | 1.958 | 1.375 |
| H17 | -3.100 | 0.233 | -0.254 |
| H18 | -2.542 | 1.519 | -1.326 |

NC[C@H](O)/C=C/c1ccc(Cl)cc1

Relaxed:
| atom | x (Å) | y (Å) | z (Å) |
| --- | --- | --- | --- |
| N1 | 1.517 | -2.607 | 1.598 |
| C2 | 1.982 | -1.457 | 2.370 |
| C3 | 0.830 | -0.455 | 2.463 |
| O4 | -0.313 | -1.105 | 2.965 |
| C5 | 0.595 | 0.198 | 1.127 |
| C6 | -0.551 | 0.110 | 0.447 |
| C7 | -0.841 | 0.708 | -0.861 |
| C8 | -2.142 | 0.631 | -1.361 |
| C9 | -2.484 | 1.182 | -2.590 |
| C10 | -1.505 | 1.821 | -3.336 |
| Cl11 | -1.908 | 2.507 | -4.873 |
| C12 | -0.198 | 1.913 | -2.868 |
| C13 | 0.125 | 1.357 | -1.640 |
| H14 | 2.148 | -3.390 | 1.687 |
| H15 | 1.447 | -2.376 | 0.616 |
| H16 | 2.221 | -1.800 | 3.375 |
| H17 | 2.869 | -0.966 | 1.956 |
| H18 | 1.104 | 0.319 | 3.185 |
| H19 | -0.269 | -1.999 | 2.600 |
| H20 | 1.436 | 0.760 | 0.733 |
| H21 | -1.364 | -0.437 | 0.910 |
| H22 | -2.903 | 0.133 | -0.775 |
| H23 | -3.493 | 1.116 | -2.968 |
| H24 | 0.550 | 2.412 | -3.464 |
| H25 | 1.146 | 1.427 | -1.292 |

9.757 eV higher:
| atom | x (Å) | y (Å) | z (Å) |
| --- | --- | --- | --- |
| N1 | 1.404 | -2.564 | 1.504 |
| C2 | 2.172 | -1.500 | 2.433 |
| C3 | 0.742 | -0.423 | 2.252 |
| O4 | -0.334 | -0.951 | 3.050 |
| C5 | 0.500 | 0.205 | 1.087 |
| C6 | -0.628 | 0.092 | 0.366 |
| C7 | -0.789 | 0.639 | -0.945 |
| C8 | -2.252 | 0.813 | -1.320 |
| C9 | -2.564 | 1.165 | -2.677 |
| C10 | -1.313 | 1.884 | -3.365 |
| Cl11 | -1.972 | 2.474 | -5.039 |
| C12 | -0.222 | 1.959 | -2.902 |
| C13 | 0.121 | 1.289 | -1.734 |
| H14 | 2.293 | -3.349 | 1.628 |
| H15 | 1.207 | -2.527 | 0.602 |
| H16 | 2.182 | -1.702 | 3.345 |
| H17 | 2.748 | -0.963 | 2.043 |
| H18 | 1.114 | 0.220 | 3.113 |
| H19 | -0.253 | -2.016 | 2.435 |
| H20 | 1.323 | 0.777 | 0.648 |
| H21 | -1.285 | -0.461 | 0.862 |
| H22 | -2.845 | 0.229 | -0.681 |
| H23 | -3.441 | 1.292 | -3.015 |
| H24 | 0.568 | 2.426 | -3.402 |
| H25 | 1.125 | 1.398 | -1.304 |

Cc1cc(CN)n[nH]1

3.820 eV higher:
| atom | x (Å) | y (Å) | z (Å) |
| --- | --- | --- | --- |
| C1 | 1.965 | 2.146 | 0.401 |
| C2 | 1.019 | 1.028 | 0.131 |
| C3 | -0.050 | 0.549 | 0.438 |
| C4 | -0.620 | -0.463 | -0.002 |
| C5 | -1.895 | -1.238 | 0.186 |
| N6 | -1.981 | -2.498 | -0.538 |
| N7 | 0.284 | -0.848 | -0.894 |
| N8 | 1.266 | 0.074 | -0.796 |
| H9 | 2.973 | 1.776 | 0.592 |
| H10 | 1.638 | 2.699 | 1.277 |
| H11 | 2.011 | 2.839 | -0.439 |
| H12 | -0.727 | 1.249 | 1.442 |
| H13 | -2.737 | -0.613 | -0.115 |
| H14 | -2.032 | -1.439 | 1.250 |
| H15 | -1.206 | -3.087 | -0.263 |
| H16 | -1.830 | -2.317 | -1.523 |
| H17 | 2.078 | -0.019 | -1.377 |

Relaxed:
| atom | x (Å) | y (Å) | z (Å) |
| --- | --- | --- | --- |
| C1 | 1.965 | 2.146 | 0.401 |
| C2 | 1.019 | 1.028 | 0.131 |
| C3 | -0.206 | 0.711 | 0.670 |
| C4 | -0.620 | -0.463 | -0.002 |
| C5 | -1.895 | -1.238 | 0.186 |
| N6 | -1.981 | -2.498 | -0.538 |
| N7 | 0.284 | -0.848 | -0.894 |
| N8 | 1.266 | 0.074 | -0.796 |
| H9 | 2.973 | 1.776 | 0.592 |
| H10 | 1.638 | 2.699 | 1.277 |
| H11 | 2.011 | 2.839 | -0.439 |
| H12 | -0.727 | 1.249 | 1.442 |
| H13 | -2.737 | -0.613 | -0.115 |
| H14 | -2.032 | -1.439 | 1.250 |
| H15 | -1.206 | -3.087 | -0.263 |
| H16 | -1.830 | -2.317 | -1.523 |
| H17 | 2.078 | -0.019 | -1.377 |